**Calculated reaction enthalpies from bond strengths (isolated molecules, 298.15 K, bond dissociation enthalpies in kJ/mol, ±2 kJ/mol)**

NC(=O)c1cccc(CCO)c1 + chloromethane, CCl → 1-propanol, CCCO + NC(=O)c1cccc(Cl)c1
Broken: C-C in NC(=O)c1cccc(CCO)c1 436.7, C-Cl in chloromethane, CCl 349.7
Formed: C-C in 1-propanol, CCCO 375.3, C-Cl in NC(=O)c1cccc(Cl)c1 404.5
ΔH = 786.4 - 779.8 = 6.6 kJ/mol